## Enthalpies of isomers, computed (gas phase, 298.15 K)

### C13H17NO (±0.7 kcal/mol)

isomer	enthalpy above the lowest of these (kcal/mol)
c1ccc([C@H]2CN(C3CC3)CCO2)cc1	0.0
O/N=C(/Cc1ccccc1)CC1CCC1	15.4

### C5H12OP2 (±0.18 kcal/mol)

isomer	enthalpy above the lowest of these (kcal/mol)
CP(C)[P@H]C[C@H]1CO1	0.0
CP(C)[P@H]C[C@@H]1CO1	0.4

### C16H19N5O2 (±1 kcal/mol)

isomer	enthalpy above the lowest of these (kcal/mol)
Cc1cccc(/N=C(\NC(=O)c2ncn[nH]2)[C@H]2CCCCO2)c1	0.0
C[C@H](O)c1nnnc(CO[C@H]2C[C@@H]3CC[C@@H]3C[C@H]2C#N)c1C#N	75.8